**Conformers of C[C@H](C=O)CCCc1ccccc1, computed (isolated molecules, atoms numbered as in the SMILES, hydrogens last, ±0.004 eV)**

conformer: shape, relative energy (eV)
1: C1-C2-C3-O4 -114°; C1-C2-C5-C6 -169°; C2-C5-C6-C7 -178°; C5-C6-C7-C8 -63°; C6-C7-C8-C9 -73°, 0.000
2: C1-C2-C3-O4 -2°; C1-C2-C5-C6 -59°; C2-C5-C6-C7 -58°; C5-C6-C7-C8 -57°; C6-C7-C8-C9 -63°, 0.006
3: C1-C2-C3-O4 -1°; C1-C2-C5-C6 -65°; C2-C5-C6-C7 -176°; C5-C6-C7-C8 -61°; C6-C7-C8-C9 -72°, 0.014
4: C1-C2-C3-O4 -3°; C1-C2-C5-C6 -65°; C2-C5-C6-C7 -177°; C5-C6-C7-C8 -180°; C6-C7-C8-C9 -90°, 0.017
5: C1-C2-C3-O4 -114°; C1-C2-C5-C6 -171°; C2-C5-C6-C7 177°; C5-C6-C7-C8 59°; C6-C7-C8-C9 -124°, 0.021